# Calculated conformers (gas phase, atoms numbered as in the SMILES, hydrogens last, ±0.1 kcal/mol)

## CS(=O)(=O)c1cc(C(F)(F)F)cc(CO)n1

conformer: shape | energy above the lowest (kcal/mol)
1: C1-S2-C5-C6 -124°; C6-C7-C8-F9 -163°; C12-C13-C14-O15 171°; C13-C14-O15-H24 20°; hydrogen bond O15-H···N16 2.07 Å | 0.00
2: C1-S2-C5-C6 -126°; C6-C7-C8-F9 42°; C12-C13-C14-O15 172°; C13-C14-O15-H24 19°; hydrogen bond O15-H···N16 2.06 Å | 0.01
3: C1-S2-C5-C6 -123°; C6-C7-C8-F9 90°; C12-C13-C14-O15 172°; C13-C14-O15-H24 20°; hydrogen bond O15-H···N16 2.06 Å | 0.06
4: C1-S2-C5-C6 -131°; C6-C7-C8-F9 -152°; C12-C13-C14-O15 4°; C13-C14-O15-H24 -177° | 0.40
5: C1-S2-C5-C6 133°; C6-C7-C8-F9 -178°; C12-C13-C14-O15 17°; C13-C14-O15-H24 78° | 0.74

## COc1ccc([C@@H]2NC(=O)[C@@H]2C(F)(F)F)cc1

1: C1-O2-C3-C4 1°; C5-C6-C7-N8 19°; C9-C11-C12-F13 -43° | 0.00
2: C1-O2-C3-C4 179°; C5-C6-C7-N8 20°; C9-C11-C12-F13 -165° | 0.12